## Enthalpies of isomers, computed (isolated molecules, 298.15 K, ±0.02 eV)

### C14H14O2

| isomer | ΔH relative to the lowest isomer listed (eV) |
| --- | --- |
| CC(C)c1cccc2ccc(C(=O)O)cc12 | 0.000 |
| CCc1ccc2cccc(C(=O)OC)c2c1 | 0.548 |
| CC(=O)C[C@H](c1ccccc1)c1ccco1 | 1.721 |
| C#CC[C@H]1COC(=O)[C@@H]1c1ccc(C)cc1 | 2.422 |
| C=CCc1ccc(-c2ccc(OC)cc2)o1 | 2.586 |
| COc1ccc(C/C=C/c2ccco2)cc1 | 2.634 |
| CC#CC(=O)CCC(=O)Cc1ccccc1 | 2.803 |
| C#CCCC(=O)C(=O)CCc1ccccc1 | 3.107 |

### C7H13NO2

| isomer | ΔH relative to the lowest isomer listed (eV) |
| --- | --- |
| O=COC[C@H]1CCCNC1 | 0.000 |
| C=C(C)CC(=O)C[C@H](N)O | 0.310 |
| COC[N@]1C[C@H]1CC(C)=O | 1.704 |